Enthalpies of isomers, computed (isolated molecules, 298.15 K, ±1.1 kJ/mol):

**C14H19N3O3**

| isomer | enthalpy above the lowest of these (kJ/mol) |
| --- | --- |
| O=C(O[C@@H]1Cc2ncccc2[C@@H](NO)N1)C1CCCC1 | 0.0 |
| O=C(O[C@@H]1Cc2ncccc2[C@H](NO)N1)C1CCCC1 | 10.7 |

**C8H12F3NO**

| isomer | enthalpy above the lowest of these (kJ/mol) |
| --- | --- |
| N[C@@H]1C[C@@H]2C[C@@H]2[C@H](OC(F)(F)F)C1 | 0.0 |
| N[C@@H]1C[C@H]2C[C@@H]2[C@@H](OC(F)(F)F)C1 | 120.6 |
| N[C@@H]1C[C@@H]2C[C@H]2[C@@H](OC(F)(F)F)C1 | 125.3 |
| N[C@@H]1C[C@H]2C[C@@H]2[C@H](OC(F)(F)F)C1 | 126.9 |